Calculated proton affinities of CC(=O)Oc1cccc2ccccc12 (gas phase, 298.15 K, ±2 kJ/mol)

{"ion_formed": "CC(=[OH+])Oc1cccc2ccccc12", "atom": "O", "proton_affinity_kj_per_mol": 848}
{"ion_formed": "CC(=O)[OH+]c1cccc2ccccc12", "atom": "O", "proton_affinity_kj_per_mol": 771}